# Computed reaction thermochemistry (gas phase, 298.15 K, machine-learned potential, ±0.6 kcal/mol)

reaction: heat of reaction (kcal/mol)
- CC(CC=O)O[N+](=O)[O-] + ClCl → O=CCC(CCl)O[N+](=O)[O-] + Cl: -26.3